# Geometry of CCC1(C(F)(F)F)Cc2ccccc2C1, C12H13F3 (computed, isolated molecules, Å, at the energy minimum)

Rotational constants (GHz): 1.200, 0.396, 0.380

28
CCC1(C(F)(F)F)Cc2ccccc2C1
C -0.377 1.916 1.320
C 0.116 0.701 2.096
C 0.357 -0.543 1.229
C 0.838 -1.666 2.124
F 1.071 -2.796 1.440
F 1.982 -1.353 2.749
F -0.059 -1.970 3.073
C -0.933 -0.974 0.485
C -0.744 -0.437 -0.906
C -1.685 -0.317 -1.921
C -1.291 0.209 -3.147
C 0.028 0.609 -3.353
C 0.969 0.487 -2.335
C 0.573 -0.038 -1.112
C 1.404 -0.266 0.120
H -0.526 2.751 2.002
H 0.336 2.230 0.559
H -1.325 1.721 0.821
H -0.612 0.447 2.868
H 1.047 0.952 2.605
H -1.823 -0.580 0.976
H -1.030 -2.061 0.464
H -2.711 -0.623 -1.762
H -2.013 0.313 -3.945
H 0.321 1.021 -4.309
H 1.992 0.802 -2.496
H 2.065 -1.123 -0.020
H 2.032 0.588 0.374